Calculated positions (Å) and forces (eV/Å, ±0.009), a distorted molecule. Atoms in the order of the SMILES, hydrogens last

**C[S@](=O)c1cc([C@@H]2CO2)n[nH]1**

Energy above the relaxed shape: 0.40 eV

19
positions, forces
C -2.55 1.97 -0.29 2.08 -0.36 -0.83
S -0.84 2.69 -0.39 -1.14 -0.34 3.05
O -0.66 3.20 -1.72 0.35 0.53 -2.34
C 0.05 1.15 -0.31 -1.73 1.58 0.78
C 0.26 0.23 0.67 1.79 -1.82 -1.76
C 1.12 -0.74 -0.01 -0.91 2.63 -0.71
C 1.76 -1.95 0.50 -0.95 -0.23 -0.28
C 0.95 -2.92 1.24 -0.53 0.29 0.15
O 1.88 -2.05 1.89 -0.24 -0.03 0.88
N 1.35 -0.31 -1.27 0.48 -1.20 0.40
N 0.65 0.83 -1.42 1.08 -1.78 0.25
H -3.22 2.77 -0.36 -0.91 1.13 -0.09
H -2.61 1.32 -1.15 -0.28 -0.24 -0.05
H -2.63 1.46 0.64 -0.11 -0.50 0.69
H -0.01 0.20 1.67 -0.57 0.14 1.37
H 2.59 -2.29 -0.06 0.68 -0.28 -0.51
H -0.13 -2.71 1.41 1.04 -0.12 -0.10
H 1.24 -3.96 1.25 -0.04 -0.09 -0.03
H 0.71 1.34 -2.26 -0.08 0.68 -0.88